Computed tautomeric equilibria (isolated molecules, 298.15 K, ±0.4 kcal/mol):

tautomer A	tautomer B	ΔH (A to B) (kcal/mol)	ΔG (A to B) (kcal/mol)
C=CCC(=O)CSC	C=CC=C(O)CSC	3.5	4.2
C=CCC(=O)CSC	CC=CC(O)=CSC	0.7	1.0
C=CCC(=O)CSC	CC=CC(=O)CSC	-4.3	-4.3
C=CCC(=O)CSC	C=CCC(O)=CSC	6.2	6.4
N#CCCC(=O)S	N#CCCC(O)=S	5.2	5.6
N#CCCC(=O)S	N#CCC=C(O)S	17.4	17.5